Computed isomers (gas phase, 298.15 K)

**C11H21NS (±0.01 eV)**

isomer,ΔH relative to the lowest isomer listed (eV)
CC(C)[C@@H]1CC[C@@H]2SCCC[C@@H]2N1,0.364
CC(C)[C@@H]1CC[C@H]2SCCC[C@@H]2N1,0.000
CC(C)[C@@H]1CC[C@H]2SCCC[C@H]2N1,0.300
CC(C)[C@@H]1CC[C@@H]2SCCC[C@H]2N1,0.267

**C11H15BO2 (±0.03 eV)**

isomer,ΔH relative to the lowest isomer listed (eV)
CC(C)c1cccc(/C=C/B(O)O)c1,0.681
OB(O)[C@@H]1CC[C@H]1Cc1ccccc1,1.103
OB(O)[C@@H](c1ccccc1)C1CCC1,1.205
Cc1cccc2c1CCC[C@@H]2B(O)O,0.000
OB(O)[C@@H]1CC[C@H](c2ccccc2)C1,0.480

**C13H15F3 (±0.011 eV)**

isomer,ΔH relative to the lowest isomer listed (eV)
FC(F)(F)[C@@H]1CCCC[C@H]1c1ccccc1,0.000
FC(F)(F)[C@@H]1CCCC[C@@H]1c1ccccc1,0.142

**C11H19FN2O2S (±0.012 eV)**

isomer,ΔH relative to the lowest isomer listed (eV)
C=CCC[C@@]1(F)SC[C@@H]1C(=O)[C@@H](CN)NCO,0.000
C=CCC[C@@]1(F)SC[C@H]1C(=O)[C@@H](CN)NCO,0.094
C=CCC[C@@]1(F)SC[C@@H]1C(=O)[C@H](CN)NCO,0.000
C=CCC[C@@]1(F)SC[C@H]1C(=O)[C@H](CN)NCO,0.122

**C5H5ClN2O (±0.018 eV)**

isomer,ΔH relative to the lowest isomer listed (eV)
O/N=C\c1cc(Cl)c[nH]1,2.037
ONc1cccc(Cl)n1,1.799
NC(=O)c1cc[nH]c1Cl,0.000

**C11H16N2O3S2 (±0.012 eV)**

isomer,ΔH relative to the lowest isomer listed (eV)
C[C@@H]1C[C@@]2(S(=O)(=O)c3cnco3)[C@H](N)CCS[C@H]12,0.753
C[C@@H]1C[C@@]2(S(=O)(=O)c3cnco3)[C@@H]1SCC[C@@H]2N,0.136
C[C@@H]1C[C@]2(S(=O)(=O)c3cnco3)[C@@H](N)CCS[C@@H]12,0.484
C[C@@H]1C[C@@]2(S(=O)(=O)c3cnco3)[C@H](N)CCS[C@@H]12,0.000

**C4H7NO3S (±0.008 eV)**

isomer,ΔH relative to the lowest isomer listed (eV)
CO/C=N\OC(=O)CS,0.144
CO/C=N/OC(=O)CS,0.000

**C8H13ClO (±0.02 eV)**

isomer,ΔH relative to the lowest isomer listed (eV)
Cl[C@@H](CC[C@H]1CO1)C1CC1,1.331
CC(=O)CC[C@@H](Cl)C1CC1,0.000